Geometry (computed, gas phase, Å, at the energy minimum)

24
C11H12S
C -1.808 -2.763 -1.492
C -0.364 -0.719 -0.212
H 0.256 1.361 -2.115
C 1.434 0.221 1.287
H 0.202 2.653 2.198
H 1.229 3.504 1.046
H 1.875 -0.721 1.580
C 0.084 1.814 0.231
H 2.235 1.578 2.782
H -2.360 -3.550 -1.984
H -1.887 0.582 -0.998
H -3.142 -1.203 -2.114
S 0.728 2.382 -1.391
C 1.992 1.545 1.720
H -0.977 2.049 0.273
H 2.912 1.761 1.170
C -1.529 -0.436 -0.930
C 0.069 -2.051 -0.157
C 0.868 2.521 1.346
H -0.291 -4.079 -0.728
H 0.977 -2.296 0.375
C 0.385 0.353 0.460
C -0.645 -3.060 -0.784
C -2.245 -1.448 -1.564
SMILES: S[C@@H]1CCC=C1c1ccccc1

16
C5H9ClSi
H 1.549 1.083 1.989
C 1.480 0.986 -0.203
H 2.350 0.334 -0.110
C -0.424 -0.467 -0.023
Cl -0.597 1.404 -1.977
H -1.038 -2.897 -1.124
H -0.708 -0.250 2.092
C 0.830 1.159 1.175
Si -1.680 -1.778 -0.405
H -2.234 -2.267 0.872
H 1.796 1.915 -0.668
H 0.867 -0.402 -1.796
C 0.435 0.245 -1.039
H -2.766 -1.247 -1.248
C -0.191 0.055 1.192
H 0.331 2.126 1.272
SMILES: [SiH3]C1=CCC[C@@H]1Cl

21
C7H12OSi
H -0.028 -2.535 -0.056
C 0.243 1.372 1.300
C -0.203 0.284 0.410
H -1.835 -0.837 -1.805
H 2.434 -0.413 -2.590
H 1.050 1.996 0.926
O -0.774 2.095 1.990
H 0.177 -2.189 -1.769
H -2.327 0.452 0.573
H 0.784 1.803 3.405
H 0.296 0.670 -2.794
H 1.625 -0.874 0.220
H 2.033 1.674 -1.470
C -1.548 -1.204 -0.816
H -2.279 -1.961 -0.533
H -0.359 0.376 3.163
C -0.110 -1.753 -0.812
C 0.101 1.268 2.758
Si 1.420 0.392 -1.878
C 0.772 -0.554 -0.384
C -1.471 -0.062 0.162
SMILES: [SiH3][C@@H]1CCC=C1[C@@H]1CO1